Heats of reaction, calculated (isolated molecules, 298.15 K, from a machine-learned potential, ±2 kJ/mol):

reaction: heat of reaction (kJ/mol) | Gibbs energy of reaction (kJ/mol)
- C[Si](C)(C)CF + ClCl (chlorine) -> C[Si](C)(CF)CCl + Cl (hydrogen chloride): -105.2 | -103.7
- C[Si](C)(C)CF + ClCl (chlorine) -> C[Si](C)(C)C(F)Cl + Cl (hydrogen chloride): -132.3 | -129.2
- FCC(F)(F)F + C (methane) -> CC(F)(F)F + CF (fluoromethane): -5.8 | -7.8
- FCC(F)(F)F + C (methane) -> CCF + FC(F)F (fluoroform): 13.0 | 6.6
- FCC(F)(F)F + ClCl (chlorine) -> FC(Cl)C(F)(F)F + Cl (hydrogen chloride): -108.7 | -105.9
- FCCF + ClCl (chlorine) -> FCC(F)Cl + Cl (hydrogen chloride): -125.5 | -124.9
- FCCF + C (methane) -> CCF + CF (fluoromethane): 14.9 | 8.4
- FCF + ClCl (chlorine) -> FC(F)Cl + Cl (hydrogen chloride): -124.8 | -124.3
- FCOC(F)(F)F + ClCl (chlorine) -> FC(Cl)OC(F)(F)F + Cl (hydrogen chloride): -113.1 | -110.3
- FCOc1ccccc1 + ClCl (chlorine) -> FCOc1ccc(Cl)cc1 + Cl (hydrogen chloride): -120.6 | -118.5
- FCOc1ccccc1 + O[N+](=O)[O-] (nitric acid) -> O=[N+]([O-])c1ccccc1OCF + O (water): -104.1 | -98.8
- FCOc1ccccc1 + ClCl (chlorine) -> FC(Cl)Oc1ccccc1 + Cl (hydrogen chloride): -121.0 | -118.7
- FCOc1ccccc1 + O[N+](=O)[O-] (nitric acid) -> O=[N+]([O-])c1cccc(OCF)c1 + O (water): -125.1 | -119.3
- CC(C)CN + ClCl (chlorine) -> CC(C)(Cl)CN + Cl (hydrogen chloride): -145.3 | -140.9
- CC(C)CN + C (methane) -> CC(C)C (isobutane) + CN (methylamine): 17.8 | 12.8
- CC(C)CN + ClCl (chlorine) -> CC(C)C(N)Cl + Cl (hydrogen chloride): -152.2 | -148.8